Conformers of CC[C@@]12[C@H](C)N[C@H](NN)C[C@@]1(C=O)CCC[C@@H]2S (calculated, gas phase, atoms numbered as in the SMILES, hydrogens last, ±0.1 kcal/mol)

conformer,shape,relative energy (kcal/mol)
1,C1-C2-C3-C4 71°; N6-C7-N8-N9 54°; C7-N8-N9-H31 144°; C10-C11-C12-O13 49°; C16-C17-S18-H43 70°,0.00
2,C1-C2-C3-C4 74°; N6-C7-N8-N9 -69°; C7-N8-N9-H31 84°; C10-C11-C12-O13 55°; C16-C17-S18-H43 146°,2.27
3,C1-C2-C3-C4 74°; N6-C7-N8-N9 64°; C7-N8-N9-H31 -38°; C10-C11-C12-O13 53°; C16-C17-S18-H43 144°,3.61
4,C1-C2-C3-C4 71°; N6-C7-N8-N9 -70°; C7-N8-N9-H31 48°; C10-C11-C12-O13 96°; C16-C17-S18-H43 -23°,4.70